**Conformers (calculated, isolated molecules, atoms numbered as in the SMILES, hydrogens last, machine-learned potential, ±0.4 kJ/mol)**

C#CCOc1cccc(C#C)c1

conformer: shape | relative energy (kJ/mol)
1: C2-C3-O4-C5 74°; C3-O4-C5-C6 176° | 0.00
2: C2-C3-O4-C5 73°; C3-O4-C5-C6 -3° | 0.85
3: C2-C3-O4-C5 -180°; C3-O4-C5-C6 0° | 3.87
4: C2-C3-O4-C5 68°; C3-O4-C5-C6 -110° | 9.49
5: C2-C3-O4-C5 179°; C3-O4-C5-C6 -87° | 14.13

C#CCOc1cccc(C(N)=O)c1

1: C2-C3-O4-C5 -74°; C3-O4-C5-C6 -177°; C8-C9-C10-N11 -18°; C9-C10-N11-H20 -172° | 0.00
2: C2-C3-O4-C5 73°; C3-O4-C5-C6 178°; C8-C9-C10-N11 -20°; C9-C10-N11-H20 -22° | 0.58
3: C2-C3-O4-C5 71°; C3-O4-C5-C6 178°; C8-C9-C10-N11 159°; C9-C10-N11-H20 -22° | 1.06
4: C2-C3-O4-C5 -179°; C3-O4-C5-C6 178°; C8-C9-C10-N11 19°; C9-C10-N11-H20 172° | 1.94
5: C2-C3-O4-C5 74°; C3-O4-C5-C6 -4°; C8-C9-C10-N11 -160°; C9-C10-N11-H20 21° | 2.37

C#CCOc1cccc(CN)c1

1: C2-C3-O4-C5 -72°; C3-O4-C5-C6 180°; C8-C9-C10-N11 134°; C9-C10-N11-H21 177° | 0.00
2: C2-C3-O4-C5 72°; C3-O4-C5-C6 179°; C8-C9-C10-N11 93°; C9-C10-N11-H21 -58° | 0.29
3: C2-C3-O4-C5 73°; C3-O4-C5-C6 -3°; C8-C9-C10-N11 -86°; C9-C10-N11-H21 -58° | 1.00
4: C2-C3-O4-C5 -74°; C3-O4-C5-C6 -176°; C8-C9-C10-N11 92°; C9-C10-N11-H21 58° | 1.19
5: C2-C3-O4-C5 75°; C3-O4-C5-C6 -5°; C8-C9-C10-N11 90°; C9-C10-N11-H21 58° | 1.21